# Reaction energies, computed (gas phase, 298.15 K, machine-learned potential, ±4 kJ/mol)

| reaction | type | reaction enthalpy (kJ/mol) | ΔG (kJ/mol) |
| --- | --- | --- | --- |
| FC(F)(F)c1nccc(Cc2ccccc2)n1 + ClCl (chlorine) = FC(F)(F)c1nccc(C(Cl)c2ccccc2)n1 + Cl (hydrogen chloride) | chlorination of a saturated carbon | -112 | -108 |
| FC(F)(F)c1nccc(Cc2ccccc2)n1 + ClCl (chlorine) = FC(F)(F)c1ncc(Cl)c(Cc2ccccc2)n1 + Cl (hydrogen chloride) | chlorination of the aromatic ring | -115 | -112 |
| FC(F)(F)c1nccc(Cc2ccccc2)n1 + O[N+](=O)[O-] (nitric acid) = O=[N+]([O-])c1cccc(Cc2ccnc(C(F)(F)F)n2)c1 + O (water) | nitration of the aromatic ring with nitric acid | -127 | -119 |
| O=C1OCC(c2ccc(Cl)cc2)C1F + ClCl (chlorine) = O=C1OCC(c2ccc(Cl)cc2Cl)C1F + Cl (hydrogen chloride) | chlorination of the aromatic ring | -119 | -115 |
| O=C1OCC(c2ccc(Cl)cc2)C1F + ClCl (chlorine) = O=C1OC(Cl)C(c2ccc(Cl)cc2)C1F + Cl (hydrogen chloride) | chlorination of a saturated carbon | -122 | -118 |
| O=C1OCC(c2ccc(Cl)cc2)C1F + ClCl (chlorine) = O=C1OCC(Cl)(c2ccc(Cl)cc2)C1F + Cl (hydrogen chloride) | chlorination of a saturated carbon | -112 | -108 |
| O=C1OCC(c2ccc(Cl)cc2)C1F + ClCl (chlorine) = O=C1OCC(c2ccc(Cl)c(Cl)c2)C1F + Cl (hydrogen chloride) | chlorination of the aromatic ring | -112 | -109 |
| FC(F)(F)c1cocc1-c1ccccc1 + C (methane) = Cc1cocc1-c1ccccc1 + FC(F)F (fluoroform) | exchange of groups with methane | 17 | 8 |
| FC(F)(F)c1cocc1-c1ccccc1 + O[N+](=O)[O-] (nitric acid) = O=[N+]([O-])c1ccc(-c2cocc2C(F)(F)F)cc1 + O (water) | nitration of the aromatic ring with nitric acid | -126 | -120 |
| FC(F)(F)c1cocc1-c1ccccc1 + ClCl (chlorine) = FC(F)(F)c1cocc1-c1ccccc1Cl + Cl (hydrogen chloride) | chlorination of the aromatic ring | -117 | -114 |
| FC(F)(F)c1cocc1-c1ccccc1 + O[N+](=O)[O-] (nitric acid) = O=[N+]([O-])c1occ(-c2ccccc2)c1C(F)(F)F + O (water) | nitration of the aromatic ring with nitric acid | -75 | -69 |
| CN(C)CC(=S)B(O)O + ClCl (chlorine) = CN(CCl)CC(=S)B(O)O + Cl (hydrogen chloride) | chlorination of a saturated carbon | -132 | -130 |
| CN(C)CC(=S)B(O)O + C (methane) = CCN(C)C + OB(O)C=S | exchange of groups with methane | 44 | 32 |
| CN(C)CC(=S)B(O)O + ClCl (chlorine) = CN(C)C(Cl)C(=S)B(O)O + Cl (hydrogen chloride) | chlorination of a saturated carbon | -126 | -122 |
| CN(C)CC(=S)B(O)O + C (methane) = CC(=S)B(O)O + CN(C)C (trimethylamine) | exchange of groups with methane | 23 | 13 |